Isomers (calculated, isolated molecules, 298.15 K)

C9H15NOSSi (±0.6 kcal/mol):

isomer: relative enthalpy (kcal/mol)
C[Si](C)(C)C[C@@H](N=O)c1cccs1: 64.1
CC(=O)Nc1ccc([Si](C)(C)C)s1: 0.0

C14H16O (±0.2 kcal/mol):

Cc1ccc(/C=C/C=C\C=C/CO)cc1: 3.3
Cc1ccc(/C=C/C=C/C=C\CO)cc1: 1.6
Cc1ccc(/C=C/C=C\C=C\CO)cc1: 1.5
Cc1ccc(/C=C/C=C/C=C/CO)cc1: 0.0

C11H20 (±0.2 kcal/mol):

CC(C)(C)C/C=C\CC1CC1: 1.0
CC(C)(C)C/C=C/CC1CC1: 0.0